Computed bond lengths and angles (gas phase, atoms numbered as in the SMILES, hydrogens last):

CS(=O)(=O)[C@@H]1CCC=C[C@H]1C=O:

bond,length (Å)
C1-S2,1.764
S2=O3,1.436
S2=O4,1.438
S2-C5,1.819
C5-C6,1.525
C6-C7,1.524
C7-C8,1.499
C8=C9,1.333
C9-C10,1.510
C10-C11,1.512
C11=O12,1.206
C10-C5,1.524

angle,value (degrees)
C1-S2-O3,107.6
C1-S2-O4,108.0
C1-S2-C5,104.6
O3-S2-O4,119.4
O3-S2-C5,108.2
O4-S2-C5,108.2
S2-C5-C6,110.5
S2-C5-C10,110.3
C6-C5-C10,111.3
C5-C6-C7,109.9
C6-C7-C8,111.6
C7-C8-C9,123.0
C8-C9-C10,123.7
C9-C10-C11,107.6

CS(=O)(=O)[C@@H]1CCC=C[C@@H]1CC#N:

bond,length (Å)
C1-S2,1.767
S2=O3,1.436
S2=O4,1.436
S2-C5,1.788
C5-C6,1.524
C6-C7,1.525
C7-C8,1.499
C8=C9,1.334
C9-C10,1.506
C10-C11,1.544
C11-C12,1.462
C12#N13,1.156
C10-C5,1.536

angle,value (degrees)
C1-S2-O3,108.0
C1-S2-O4,107.7
C1-S2-C5,104.0
O3-S2-O4,119.7
O3-S2-C5,108.7
O4-S2-C5,107.7
S2-C5-C6,112.2
S2-C5-C10,111.0
C6-C5-C10,112.1
C5-C6-C7,109.2
C6-C7-C8,111.7
C7-C8-C9,123.9
C8-C9-C10,124.1
C9-C10-C11,110.9

CS(=O)(=O)[C@@H]1CCC=C[C@@H]1[N+](=O)[O-]:

bond,length (Å)
C1-S2,1.764
S2=O3,1.435
S2=O4,1.436
S2-C5,1.803
C5-C6,1.523
C6-C7,1.526
C7-C8,1.499
C8=C9,1.334
C9-C10,1.502
C10-N11,1.514
N11=O12,1.215
N11-O13,1.223
C10-C5,1.522

angle,value (degrees)
C1-S2-O3,106.7
C1-S2-O4,108.6
C1-S2-C5,108.2
O3-S2-O4,120.4
O3-S2-C5,105.5
O4-S2-C5,106.8
S2-C5-C6,114.7
S2-C5-C10,114.2
C6-C5-C10,114.2
C5-C6-C7,109.1
C6-C7-C8,112.4
C7-C8-C9,124.5
C8-C9-C10,122.8
C9-C10-N11,106.7

CS(=O)(=O)[C@@H]1CCC=C[C@H]1[N+](=O)[O-]:

bond,length (Å)
C1-S2,1.765
S2=O3,1.436
S2=O4,1.433
S2-C5,1.797
C5-C6,1.530
C6-C7,1.522
C7-C8,1.498
C8=C9,1.332
C9-C10,1.504
C10-N11,1.518
N11=O12,1.220
N11-O13,1.220
C10-C5,1.520

angle,value (degrees)
C1-S2-O3,108.1
C1-S2-O4,107.7
C1-S2-C5,106.0
O3-S2-O4,120.1
O3-S2-C5,107.3
O4-S2-C5,106.7
S2-C5-C6,107.0
S2-C5-C10,112.3
C6-C5-C10,110.2
C5-C6-C7,110.0
C6-C7-C8,111.4
C7-C8-C9,123.2
C8-C9-C10,123.0
C9-C10-N11,105.7